Calculated vibrations of O=[N+]([O-])CS(=O)(=O)NCF, C2H5FN2O4S (gas phase, harmonic)

Harmonic vibrations (cm^-1): 41, 65, 96, 136, 168, 256, 269, 311, 399, 406, 484, 540, 586, 600, 654, 746, 790, 851, 945, 951, 1005, 1107, 1173, 1189, 1224, 1298, 1308, 1400, 1423, 1429, 1440, 1488, 1518, 1624, 3112, 3114, 3188, 3198, 3568
Zero-point energy: 2.734 eV
Entropy at 298.15 K (vibrations below 60 cm^-1 counted as 60): 415.4 J/(mol K)
Rotational constants (GHz): 1.650, 0.992, 0.776